# Geometry of CCc1cccc2cc(CN)[nH]c12, C11H14N2, calculated (isolated molecules, Å, at the energy minimum)

27
CCc1cccc2cc(CN)[nH]c12 C11H14N2
C 2.471 -1.459 -0.986
C 1.120 -1.526 -1.699
C 0.374 -0.224 -1.635
C 0.314 0.660 -2.702
C -0.361 1.891 -2.614
C -1.000 2.275 -1.449
C -0.963 1.409 -0.348
C -1.490 1.464 0.985
C -1.129 0.301 1.607
C -1.432 -0.218 2.971
N -0.267 -0.933 3.499
N -0.410 -0.480 0.732
C -0.280 0.180 -0.467
H 3.115 -0.722 -1.463
H 2.977 -2.424 -1.010
H 2.353 -1.164 0.057
H 0.510 -2.318 -1.256
H 1.272 -1.799 -2.744
H 0.797 0.388 -3.632
H -0.381 2.542 -3.476
H -1.520 3.222 -1.391
H -2.072 2.257 1.424
H -1.773 0.615 3.593
H -2.252 -0.937 2.913
H -0.504 -1.399 4.365
H 0.476 -0.279 3.707
H 0.055 -1.323 1.017

Rotational constants (GHz): 1.188, 0.637, 0.434